## Conformers of C=C(C)/C=C\CCO, calculated (isolated molecules, atoms numbered as in the SMILES, hydrogens last, ±0.4 kJ/mol)

conformer	shape	relative energy (kJ/mol)
1	C1-C2-C4-C5 -179°; C4-C5-C6-C7 102°; C5-C6-C7-O8 -64°; C6-C7-O8-H20 56°	0.0
2	C1-C2-C4-C5 -54°; C4-C5-C6-C7 -115°; C5-C6-C7-O8 63°; C6-C7-O8-H20 -50°	4.1
3	C1-C2-C4-C5 179°; C4-C5-C6-C7 -95°; C5-C6-C7-O8 -58°; C6-C7-O8-H20 67°	7.5
4	C1-C2-C4-C5 180°; C4-C5-C6-C7 -99°; C5-C6-C7-O8 -175°; C6-C7-O8-H20 179°	7.6
5	C1-C2-C4-C5 179°; C4-C5-C6-C7 99°; C5-C6-C7-O8 172°; C6-C7-O8-H20 62°	8.2